Reaction enthalpies from bond strengths (calculated, gas phase, 298.15 K, bond dissociation enthalpies in kJ/mol, from a machine-learned potential, ±2 kJ/mol):

COC(=O)CC(C)(C)C#N + CCl (chloromethane) -> CC(C)(C)C#N + COC(=O)CCl
Broken: C-C in COC(=O)CC(C)(C)C#N 311.1, C-Cl in CCl (chloromethane) 349.7
Formed: C-C in CC(C)(C)C#N 335.1, C-Cl in COC(=O)CCl 318.9
ΔH = 660.8 - 654.0 = 6.8 kJ/mol